## Computed electron affinities of radicals (gas phase, 298.15 K, ±0.6 kcal/mol)

radical: anion; electron affinity (kcal/mol)
[CH2]C(=O)OC(C=C)OCC=CSC: C=CC(OCC=CSC)OC([CH2-])=O; 51.4